# Enthalpies of isomers of C15H23N5O2 (calculated, gas phase, 298.15 K, machine-learned potential, ±1.3 kJ/mol)

| isomer | enthalpy above the lowest of these (kJ/mol) |
| --- | --- |
| COC(=O)[C@@H]1CC[C@@]2(NCc3cnncn3)NCCC[C@@H]2C1 | 0.0 |
| COC(=O)[C@@H]1CC[C@]2(NCc3cnncn3)NCCC[C@H]2C1 | 7.9 |
| COC(=O)[C@@H]1CC[C@@]2(NCc3cnncn3)NCCC[C@H]2C1 | 9.8 |
| COC(=O)[C@@H]1CC[C@]2(NCc3cnncn3)NCCC[C@@H]2C1 | 12.6 |